# Electron affinities of radicals (calculated, gas phase, 298.15 K, from a machine-learned potential, ±2 kJ/mol)

radical	anion	electron affinity (kJ/mol)
COCOC(=N)CCC[O]	COCOC(=N)CCC[O-]	241.6
O=C[C](CO)CCO	O=C[C-](CO)CCO	225.9
[O]CC(C=O)CCO	O=CC(C[O-])CCO	291.1
[O]CCC(C=O)CO	O=CC(CO)CC[O-]	283.4
CN(C)C([NH])C(=O)NCCl	CN(C)C([NH-])C(=O)NCCl	182.4
CN(C)C(N)C(=O)[N]CCl	CN(C)C(N)C(=O)[N-]CCl	330.7